# Electron affinities of radicals, computed (isolated molecules, 298.15 K, machine-learned potential, ±2 kJ/mol)

radical	anion	electron affinity (kJ/mol)
C=CCCOC(=O)OCCC[O]	C=CCCOC(=O)OCCC[O-]	205
C=CCCOC(=O)OCC[NH]	C=CCCOC(=O)OCC[NH-]	108
CC#CCOC(=O)O[CH]C=O	CC#CCOC(=O)O[CH-]C=O	194